Electron affinities of radicals, computed (isolated molecules, 298.15 K, from a machine-learned potential, ±2 kJ/mol)

radical	anion	electron affinity (kJ/mol)
C=CN1CCC(C[NH])C1	C=CN1CCC(C[NH-])C1	100.8
C=CN1CCC([NH])C1	C=CN1CCC([NH-])C1	113.5
C=CN1CC[C](C=O)C1	C=CN1CC[C-](C=O)C1	178.2
C=CN1CCC(C[O])C1	C=CN1CCC(C[O-])C1	209.4